**Calculated isomers of C10H13NO2S (isolated molecules, 298.15 K, ±1 kJ/mol)**

| isomer | ΔH relative to the lowest isomer listed (kJ/mol) |
| --- | --- |
| CS(=O)(=O)/C=N\CCc1ccccc1 | 12 |
| CS(=O)(=O)/C=N/CCc1ccccc1 | 0 |